**Reaction thermochemistry, calculated (isolated molecules, 298.15 K, ±2 to 4 kJ/mol)**

reaction,type,heat of reaction (kJ/mol),Gibbs energy of reaction (kJ/mol),log10 K
NC(=O)c1c[nH]c(O)n1 + C (methane) = Cc1c[nH]c(O)n1 + NC=O (formamide),exchange of groups with methane,48,38,-6.6
NC(=O)c1c[nH]c(O)n1 + O (water) = N (ammonia) + O=C(O)c1c[nH]c(O)n1,hydrolysis of the C(=O)-N bond,16,18,-3.2
C[N+]([O-])=CS + ClCl (chlorine) = [O-][N+](=CS)CCl + Cl (hydrogen chloride),chlorination of a saturated carbon,-101,-100,17.5
O=CC#CNc1cc2ncoc2c(F)c1C(F)(F)F + NO (hydroxylamine) = ON=CC#CNc1cc2ncoc2c(F)c1C(F)(F)F + O (water),oxime formation,-65,-56,9.8
O=CC#CNc1cc2ncoc2c(F)c1C(F)(F)F + C (methane) = Cc1c(NC#CC=O)cc2ncoc2c1F + FC(F)F (fluoroform),exchange of groups with methane,-8,-16,2.9
CCc1cc(SC)cc(C(F)(F)F)c1 + OO (hydrogen peroxide) = CCc1cc(S(C)=O)cc(C(F)(F)F)c1 + O (water),oxidation of the sulfur atom with hydrogen peroxide,-209,-203,35.6
CCc1cc(SC)cc(C(F)(F)F)c1 + O[N+](=O)[O-] (nitric acid) = CCc1cc(C(F)(F)F)cc(SC)c1[N+](=O)[O-] + O (water),nitration of the aromatic ring with nitric acid,-100,-95,16.6